**Conformers, calculated (isolated molecules, atoms numbered as in the SMILES, hydrogens last, machine-learned potential, ±0.4 kJ/mol)**

COc1cc(NN)n(C#N)c1/N=C(\NN)c1nn[nH]n1

conformer	shape	relative energy (kJ/mol)
1	C1-O2-C3-C4 20°; C4-C5-N6-N7 -20°; C5-N6-N7-H26 -34°; N8-C11-N12-C13 -165°; N12-C13-N14-N15 -161°	0.0
2	C1-O2-C3-C4 -19°; C4-C5-N6-N7 -21°; C5-N6-N7-H26 -34°; N8-C11-N12-C13 -151°; N12-C13-N14-N15 27°	1.5
3	C1-O2-C3-C4 -112°; C4-C5-N6-N7 -112°; C5-N6-N7-H26 -89°; N8-C11-N12-C13 -150°; N12-C13-N14-N15 27°	4.9
4	C1-O2-C3-C4 14°; C4-C5-N6-N7 111°; C5-N6-N7-H26 148°; N8-C11-N12-C13 148°; N12-C13-N14-N15 -24°	8.3
5	C1-O2-C3-C4 -12°; C4-C5-N6-N7 -19°; C5-N6-N7-H26 -92°; N8-C11-N12-C13 157°; N12-C13-N14-N15 -175°; hydrogen bond N15-H···N20 2.30 Å	9.7

COc1cc(NN)nc(/C=N\O)n1

conformer	shape	relative energy (kJ/mol)
1	C1-O2-C3-C4 180°; C4-C5-N6-N7 -168°; C5-N6-N7-H19 -75°; N8-C9-C10-N11 1°; C10-N11-O12-H22 0°; hydrogen bond O12-H···N8 1.73 Å	0.0
2	C1-O2-C3-C4 179°; C4-C5-N6-N7 -15°; C5-N6-N7-H19 138°; N8-C9-C10-N11 1°; C10-N11-O12-H22 0°; hydrogen bond O12-H···N8 1.75 Å	0.2
3	C1-O2-C3-C4 -180°; C4-C5-N6-N7 -15°; C5-N6-N7-H19 -43°; N8-C9-C10-N11 -179°; C10-N11-O12-H22 -1°; hydrogen bond O12-H···N13 1.74 Å	0.2
4	C1-O2-C3-C4 180°; C4-C5-N6-N7 -169°; C5-N6-N7-H19 -78°; N8-C9-C10-N11 -179°; C10-N11-O12-H22 0°; hydrogen bond O12-H···N13 1.74 Å	0.3

COc1cc(NO)c(CN)c(N)c1C

conformer	shape	relative energy (kJ/mol)
1	C1-O2-C3-C4 1°; C4-C5-N6-O7 -17°; C5-N6-O7-H20 121°; C5-C8-C9-N10 -64°; C8-C9-N10-H23 -178°; hydrogen bond N6-H···N10 2.14 Å	0.0
2	C1-O2-C3-C4 -1°; C4-C5-N6-O7 -19°; C5-N6-O7-H20 121°; C5-C8-C9-N10 -65°; C8-C9-N10-H23 -178°; hydrogen bond N6-H···N10 2.15 Å	0.6
3	C1-O2-C3-C4 -1°; C4-C5-N6-O7 -122°; C5-N6-O7-H20 117°; C5-C8-C9-N10 -113°; C8-C9-N10-H23 63°; hydrogen bond N12-H···N10 2.19 Å	3.2
4	C1-O2-C3-C4 -1°; C4-C5-N6-O7 -115°; C5-N6-O7-H20 -131°; C5-C8-C9-N10 -98°; C8-C9-N10-H23 -58°	8.7

COc1cc(Nc2ccccc2N(C)c2cncs2)nnc1C

conformer	shape	relative energy (kJ/mol)
1	C1-O2-C3-C4 0°; C4-C5-N6-C7 168°; C5-N6-C7-C8 7°; C11-C12-N13-C14 86°; C12-N13-C15-C16 144°	0.0
2	C1-O2-C3-C4 0°; C4-C5-N6-C7 166°; C5-N6-C7-C8 26°; C11-C12-N13-C14 48°; C12-N13-C15-C16 160°	1.1
3	C1-O2-C3-C4 -1°; C4-C5-N6-C7 171°; C5-N6-C7-C8 12°; C11-C12-N13-C14 42°; C12-N13-C15-C16 -7°	2.3
4	C1-O2-C3-C4 4°; C4-C5-N6-C7 -151°; C5-N6-C7-C8 -127°; C11-C12-N13-C14 67°; C12-N13-C15-C16 -155°	4.1

COc1cc(O)c(Cc2ccccc2)c(C(N)=O)c1

conformer	shape	relative energy (kJ/mol)
1	C1-O2-C3-C4 1°; C4-C5-O6-H24 -157°; C5-C7-C8-C9 -67°; C7-C8-C9-C10 123°; C7-C15-C16-N17 139°	0.0
2	C1-O2-C3-C4 178°; C4-C5-O6-H24 -157°; C5-C7-C8-C9 -67°; C7-C8-C9-C10 -56°; C7-C15-C16-N17 137°	1.8
3	C1-O2-C3-C4 -1°; C4-C5-O6-H24 -163°; C5-C7-C8-C9 -60°; C7-C8-C9-C10 140°; C7-C15-C16-N17 -140°	5.3
4	C1-O2-C3-C4 -179°; C4-C5-O6-H24 -165°; C5-C7-C8-C9 -82°; C7-C8-C9-C10 6°; C7-C15-C16-N17 -39°	6.7
5	C1-O2-C3-C4 -178°; C4-C5-O6-H24 2°; C5-C7-C8-C9 -106°; C7-C8-C9-C10 -115°; C7-C15-C16-N17 -131°	6.8

COc1cc(O)c(Cc2ncoc2CN(CO)c2nnco2)[nH]1

conformer	shape	relative energy (kJ/mol)
1	C1-O2-C3-C4 -2°; C4-C5-O6-H28 -42°; C5-C7-C8-C9 -107°; C7-C8-C9-N10 -164°; O12-C13-C14-N15 -110°; hydrogen bond O6-H···N19 2.01 Å	0.0
2	C1-O2-C3-C4 3°; C4-C5-O6-H28 173°; C5-C7-C8-C9 49°; C7-C8-C9-N10 -81°; O12-C13-C14-N15 108°; hydrogen bond O6-H···N10 2.05 Å	7.9
3	C1-O2-C3-C4 -1°; C4-C5-O6-H28 -155°; C5-C7-C8-C9 -112°; C7-C8-C9-N10 -129°; O12-C13-C14-N15 -80°; hydrogen bond O6-H···O17 1.92 Å	17.7
4	C1-O2-C3-C4 -2°; C4-C5-O6-H28 -173°; C5-C7-C8-C9 -125°; C7-C8-C9-N10 -73°; O12-C13-C14-N15 153°; hydrogen bond O6-H···N19 1.96 Å	18.5
5	C1-O2-C3-C4 0°; C4-C5-O6-H28 -149°; C5-C7-C8-C9 -116°; C7-C8-C9-N10 -131°; O12-C13-C14-N15 -78°; hydrogen bond O6-H···O17 1.92 Å	23.4